Enthalpies of isomers, calculated (isolated molecules, 298.15 K):

**C5H10FNO (±1.5 kJ/mol)**

| isomer | enthalpy above the lowest of these (kJ/mol) |
| --- | --- |
| CN(C)CC(=O)CF | 0 |
| NC/C=C/OCCF | 34 |

**C9H7NO2 (±2 kJ/mol)**

| isomer | enthalpy above the lowest of these (kJ/mol) |
| --- | --- |
| N#Cc1ccc(CC(=O)O)cc1 | 0 |
| CC(=O)c1nc2ccccc2o1 | 47 |
| C#Cc1ccc(OC(C)=O)nc1 | 183 |
| c1ccc(Oc2ccon2)cc1 | 233 |
| Cc1ccc(C#C[N+](=O)[O-])cc1 | 510 |

**C5H6O4 (±0.8 kJ/mol)**

| isomer | enthalpy above the lowest of these (kJ/mol) |
| --- | --- |
| O=C(O)/C=C/CC(=O)O | 0 |
| O=C(O)/C=C\CC(=O)O | 3 |